## Enthalpies of isomers, computed (gas phase, 298.15 K, machine-learned potential, ±2 kJ/mol)

### C7H6N2O3

| isomer | ΔH relative to the lowest isomer listed (kJ/mol) |
| --- | --- |
| NC(=O)c1nc(C=O)ccc1O | 28 |
| NC(=O)c1ccc(C(=O)O)nc1 | 0 |
| O=[N+]([O-])c1cccc(/C=N/O)c1 | 508 |
| CC(=O)c1ccnc([N+](=O)[O-])c1 | 386 |
| Cc1cc(C(=O)O)nc(C=O)n1 | 81 |
| NC(=O)c1cncc(C(=O)O)c1 | 7 |

### C12H12O3

| isomer | ΔH relative to the lowest isomer listed (kJ/mol) |
| --- | --- |
| COC(=O)/C=C/C(=O)Cc1ccccc1 | 25 |
| C=C[C@@H]1COC(=O)[C@@H]1Oc1ccccc1 | 70 |
| O=C(O)c1cccc(C(=O)CC2CC2)c1 | 0 |
| CC(=O)OC1=C[C@@H](Oc2ccccc2)C1 | 125 |
| COc1ccc(CC(=O)/C=C/C=O)cc1 | 111 |
| C#CC[C@@H](O)C(=O)COc1ccccc1 | 210 |